# Calculated enthalpies of homolysis (isolated molecules, 298.15 K, ±0.6 kcal/mol)

## CS(=O)(=O)c1ccc2ccc(C(N)=O)nc2c1

bond: radicals formed; enthalpy of homolysis (kcal/mol)
N-H: CS(=O)(=O)c1ccc2ccc(C([NH])=O)nc2c1 + [H]; 116.6
C-H: CS(=O)(=O)c1[c]c2nc(C(N)=O)ccc2cc1 + [H]; 116.5
C-H: CS(=O)(=O)c1ccc2c[c]c(C(N)=O)nc2c1 + [H]; 115.9
C-H: CS(=O)(=O)c1[c]cc2ccc(C(N)=O)nc2c1 + [H]; 114.8
C-H: CS(=O)(=O)c1c[c]c2ccc(C(N)=O)nc2c1 + [H]; 113.5
C-H: CS(=O)(=O)c1ccc2[c]cc(C(N)=O)nc2c1 + [H]; 113.0
C-N: CS(=O)(=O)c1ccc2ccc([C]=O)nc2c1 + [NH2]; 105.5
C-H: [CH2]S(=O)(=O)c1ccc2ccc(C(N)=O)nc2c1 + [H]; 104.3
C-C: CS(=O)(=O)c1ccc2cc[c]nc2c1 + N[C]=O; 99.1
C-S: C[S](=O)=O + NC(=O)c1ccc2cc[c]cc2n1; 82.2
C-S: [CH3] + NC(=O)c1ccc2ccc([S](=O)=O)cc2n1; 72.0

## NCC#CCC=O

C-C: [CH2]N + [C]#CCC=O; 117.1
C-C: [C]#CCN + [CH2]C=O; 115.8
N-H: [NH]CC#CCC=O + [H]; 101.4
C-H: NCC#CC[C]=O + [H]; 89.8
C-H: NCC#C[CH]C=O + [H]; 81.9
C-H: N[CH]C#CCC=O + [H]; 81.6
C-N: [NH2] + [CH2]C#CCC=O; 73.8
C-C: [CH2]C#CCN + [CH]=O; 70.8

## CC(=O)NCOc1cccc(C(C)(C)C)c1

C-H: CC(=O)NCOc1[c]ccc(C(C)(C)C)c1 + [H]; 114.7
C-H: CC(=O)NCOc1c[c]cc(C(C)(C)C)c1 + [H]; 112.3
C-H: CC(=O)NCOc1cc[c]c(C(C)(C)C)c1 + [H]; 112.2
C-H: CC(=O)NCOc1[c]c(C(C)(C)C)ccc1 + [H]; 111.7
N-H: CC(=O)[N]COc1cccc(C(C)(C)C)c1 + [H]; 109.8
C-O: CC(=O)NC[O] + CC(C)(C)c1c[c]ccc1; 102.9
C-H: [CH2]C(C)(C)c1cccc(OCNC(C)=O)c1 + [H]; 102.1
C-C: CC(=O)NCOc1c[c]ccc1 + C[C](C)C; 99.3
C-H: [CH2]C(=O)NCOc1cccc(C(C)(C)C)c1 + [H]; 99.2
C-N: C[C]=O + CC(C)(C)c1cccc(OC[NH])c1; 97.7
C-N: CC([NH])=O + [CH2]Oc1cccc(C(C)(C)C)c1; 97.6
C-H: CC(=O)N[CH]Oc1cccc(C(C)(C)C)c1 + [H]; 96.3
C-C: [CH3] + CC(C)(C)c1cccc(OCN[C]=O)c1; 89.4
C-C: C[C](C)c1cccc(OCNC(C)=O)c1 + [CH3]; 76.2
C-O: [CH2]NC(C)=O + CC(C)(C)c1cccc([O])c1; 63.9

## CC(C)C=C(c1ccc(C#N)cc1)C1CC1

C-C: CC(C)C=C(c1cc[c]cc1)C1CC1 + [C]#N; 134.8
C-H: CC(C)C=C(c1c[c]c(C#N)cc1)C1CC1 + [H]; 114.2
C-H: CC(C)C=C(c1[c]cc(C#N)cc1)C1CC1 + [H]; 112.7
C-C: CC(C)C=[C]C1CC1 + N#Cc1cc[c]cc1; 112.2
C-H: CC(C)C=C(c1ccc(C#N)cc1)C1[CH]C1 + [H]; 108.8
C-H: CC(C)[C]=C(c1ccc(C#N)cc1)C1CC1 + [H]; 107.5
C-H: [CH2]C(C)C=C(c1ccc(C#N)cc1)C1CC1 + [H]; 102.0
C-C: CC(C)C=[C]c1ccc(C#N)cc1 + [CH]1CC1; 100.5
C-C: C[CH]C + [CH]=C(c1ccc(C#N)cc1)C1CC1; 98.9
C-H: CC(C)C=C([C]1CC1)c1ccc(C#N)cc1 + [H]; 94.7
C-H: C[C](C)C=C(c1ccc(C#N)cc1)C1CC1 + [H]; 81.8
C-C: [CH3] + C[CH]C=C(c1ccc(C#N)cc1)C1CC1; 69.0